## Calculated geometry and vibrations (gas phase, Å, at the energy minimum)

### CSCC[C@@H](Br)c1ccc(F)cc1, C10H12BrFS

Frequencies (harmonic, cm-1): 31, 36, 37, 69, 106, 139, 164, 183, 191, 247, 293, 337, 406, 414, 421, 446, 519, 542, 636, 667, 690, 734, 748, 765, 822, 830, 854, 860, 952, 958, 974, 978, 982, 1034, 1040, 1092, 1115, 1172, 1178, 1185, 1219, 1254, 1269, 1306, 1322, 1331, 1358, 1368, 1386, 1454, 1463, 1476, 1488, 1498, 1552, 1644, 1658, 3041, 3046, 3052, 3094, 3109, 3129, 3130, 3145, 3186, 3188, 3216, 3218
Zero-point energy: 517 kJ/mol
Entropy at 298.15 K (vibrations below 60 cm^-1 counted as 60): 500.1 J/(mol K)
Rotational constants (GHz): 0.545, 0.354, 0.238

25
C10H12BrFS
H -0.6498 0.3875 2.1707
H 0.1696 -0.8892 -2.0403
H 1.3082 0.3420 3.7150
C -2.4498 2.3973 -1.8047
C -0.5731 -0.2570 -1.5492
C 0.2364 -0.9445 0.7459
C 0.2189 -0.2097 1.9283
H -1.7276 -0.2874 0.2672
C 2.4077 -0.9848 2.4545
H 0.9008 1.1538 -0.8333
C 1.3657 -1.7044 0.4360
C 1.3077 -0.2230 2.7952
F 3.4643 -1.0074 3.2820
C 2.4594 -1.7314 1.2886
H 1.3816 -2.2971 -0.4689
C -0.0103 1.1565 -1.4320
H -1.4603 -0.2630 -2.1824
H 0.2453 1.5355 -2.4221
S -1.0950 2.3517 -0.6191
H -2.9932 1.4556 -1.8363
Br -1.7106 -2.6332 -0.4952
H 3.3376 -2.3194 1.0682
H -3.1279 3.1805 -1.4749
H -2.0797 2.6458 -2.7977
C -0.9257 -0.8544 -0.1953

### C=C[C@@H](CC#N)O/C=C\O, C7H9NO2

Frequencies (harmonic, cm-1): 42, 57, 70, 105, 158, 167, 266, 278, 354, 373, 379, 510, 558, 573, 585, 714, 760, 783, 833, 897, 910, 962, 986, 996, 1011, 1062, 1070, 1146, 1160, 1240, 1243, 1288, 1322, 1368, 1373, 1383, 1430, 1454, 1470, 1700, 1728, 2300, 3002, 3069, 3120, 3158, 3171, 3189, 3238, 3262, 3762
Zero-point energy: 395 kJ/mol
Entropy at 298.15 K (vibrations below 60 cm^-1 counted as 60): 429.0 J/(mol K)
Rotational constants (GHz): 1.732, 1.088, 0.865

19
C7H9NO2
C -1.0796 -0.1740 1.7362
H -0.8588 -1.3765 -2.0647
C -0.3494 -1.0197 2.4564
N 1.8223 2.0123 0.7781
C 1.1571 -0.7603 -2.3038
C -0.5857 1.4718 -0.0907
H 1.2017 -0.9453 -3.3651
H 0.3996 -1.6432 1.9926
C -0.9417 0.0169 0.2588
C 0.0461 -1.0010 -1.6073
H -0.4923 -1.0982 3.5235
H -1.3175 2.1534 0.3412
O 0.0548 -0.8572 -0.2352
H -1.8974 -0.2067 -0.2302
H -0.5929 1.6019 -1.1726
H -1.8265 0.4509 2.2117
C 0.7482 1.8044 0.4050
H 2.1934 -0.1266 -0.8466
O 2.3185 -0.3030 -1.7873

### C=CC/C=C\CC(C)C, C9H16

Frequencies (harmonic, cm-1): 34, 36, 66, 96, 165, 222, 239, 263, 290, 354, 378, 424, 428, 515, 565, 655, 728, 845, 890, 913, 932, 934, 946, 960, 978, 996, 1007, 1022, 1060, 1116, 1148, 1177, 1201, 1247, 1262, 1294, 1301, 1311, 1324, 1371, 1376, 1405, 1420, 1439, 1456, 1479, 1490, 1495, 1502, 1510, 1517, 1689, 1711, 3014, 3022, 3023, 3027, 3038, 3073, 3093, 3095, 3101, 3109, 3116, 3128, 3140, 3151, 3154, 3234
Zero-point energy: 596 kJ/mol
Entropy at 298.15 K (vibrations below 60 cm^-1 counted as 60): 434.8 J/(mol K)
Rotational constants (GHz): 3.055, 0.717, 0.641

25
C9H16
C 2.0781 -2.4684 0.7081
H 0.3836 -2.6927 -0.5778
H 2.5258 -1.7201 1.3652
H -3.0769 3.4473 1.2367
C -0.2209 -1.5743 1.1425
H 1.9404 -0.9701 -1.4825
H 1.5244 0.0896 -0.1496
H -1.5345 1.1228 -2.1239
C -1.5250 2.2524 0.4580
C -0.6853 0.9446 -1.4729
H -0.4598 -2.4455 1.7523
H -1.7520 1.4151 1.1094
H 0.1737 -0.8003 1.8053
H 0.5245 1.8395 0.0524
C 1.1339 -0.6996 -0.7950
H 1.8697 -3.3552 1.3065
C 0.8067 -1.9211 0.0733
H -1.1445 -1.2007 0.7021
H -0.2245 2.9834 -1.0518
C -2.2611 3.3599 0.5339
C -0.0378 -0.2183 -1.5922
H -2.0630 4.2086 -0.1080
H 2.8164 -2.7346 -0.0485
H -0.4035 -0.9154 -2.3403
C -0.3887 2.0533 -0.5030

### Fc1ccc(/C=C\[C@@H]2C[C@@H]2Cl)cc1, C11H10ClF

Frequencies (harmonic, cm-1): 19, 39, 78, 115, 164, 215, 278, 309, 361, 396, 418, 426, 461, 504, 587, 630, 666, 678, 724, 741, 781, 826, 833, 843, 856, 883, 939, 964, 982, 986, 1016, 1034, 1070, 1087, 1113, 1129, 1154, 1178, 1214, 1225, 1264, 1270, 1317, 1322, 1332, 1356, 1434, 1462, 1486, 1552, 1633, 1656, 1692, 3145, 3152, 3168, 3176, 3184, 3196, 3199, 3215, 3216, 3241
Zero-point energy: 470 kJ/mol
Entropy at 298.15 K (vibrations below 60 cm^-1 counted as 60): 447.9 J/(mol K)
Rotational constants (GHz): 1.636, 0.298, 0.279

23
C11H10ClF
C 1.2006 0.4992 1.4189
H 0.8643 0.1911 -1.1899
C -0.0447 1.2872 1.3433
F -1.4918 -2.9117 -3.4029
C -1.1607 -0.0086 -0.5012
C 2.1544 0.7391 2.5680
H -3.2366 -0.4027 -0.1257
C -2.4966 -1.6489 -1.6976
C -1.3849 -1.9631 -2.4578
H 1.1318 -0.5151 1.0502
H 3.2986 0.5794 0.6681
H -1.9678 1.6483 0.6486
C -0.0680 -0.3425 -1.3079
C -2.3756 -0.6639 -0.7263
H -3.4292 -2.1643 -1.8724
H -0.1308 2.1192 2.0313
C -1.0817 1.0353 0.5321
H 2.6638 -0.1045 3.0081
H 1.8910 1.5344 3.2500
C -0.1716 -1.3226 -2.2878
H 0.6639 -1.5810 -2.9212
Cl 2.6273 2.8486 0.7822
C 2.5442 1.1469 1.1896

### C/N=C(/C[C@@H]1CO1)C(N)=O, C6H10N2O2

Frequencies (harmonic, cm-1): 45, 68, 105, 126, 164, 242, 259, 295, 330, 355, 413, 439, 471, 522, 659, 722, 748, 777, 802, 870, 922, 955, 1039, 1094, 1102, 1116, 1130, 1156, 1164, 1184, 1208, 1263, 1289, 1326, 1382, 1442, 1448, 1468, 1481, 1511, 1533, 1650, 1711, 1752, 3042, 3061, 3119, 3120, 3120, 3130, 3157, 3218, 3519, 3693
Zero-point energy: 430 kJ/mol
Entropy at 298.15 K (vibrations below 60 cm^-1 counted as 60): 422.2 J/(mol K)
Rotational constants (GHz): 2.254, 0.918, 0.731

20
C6H10N2O2
H 0.9617 -1.8888 -0.4048
H -1.5012 -2.6832 1.6039
C 0.4328 0.1364 -0.7097
C -0.8460 -2.0082 2.1392
C 0.1436 -1.2282 -0.1210
H 0.9781 -0.8175 1.8688
N 1.6440 0.5143 -0.7521
C -0.7415 0.9599 -1.2113
H 2.9019 2.1500 -0.7277
O -0.6809 1.5795 -2.2582
H 1.2249 2.5792 -1.1569
C 2.0078 1.8288 -1.2558
H -1.8480 0.4391 0.4604
H -0.7903 -1.6343 -0.5106
N -1.8408 0.9228 -0.4254
H -2.6327 1.4717 -0.7075
O -1.1268 -0.6149 1.9398
C 0.0781 -1.1717 1.3803
H -0.6162 -2.2737 3.1620
H 2.2514 1.7387 -2.3134

### CS/C=C/CC(N)=O, C5H9NOS

Frequencies (harmonic, cm-1): 37, 39, 73, 124, 160, 210, 234, 294, 322, 362, 485, 547, 579, 678, 738, 792, 815, 888, 958, 972, 983, 999, 1092, 1099, 1198, 1284, 1310, 1328, 1360, 1370, 1467, 1478, 1492, 1619, 1663, 1768, 3050, 3053, 3116, 3134, 3142, 3155, 3158, 3605, 3745
Zero-point energy: 359 kJ/mol
Entropy at 298.15 K (vibrations below 60 cm^-1 counted as 60): 418.3 J/(mol K)
Rotational constants (GHz): 5.693, 0.610, 0.582

17
C5H9NOS
H 0.2335 0.9313 1.8089
N -2.4944 0.1866 1.0383
C -0.0934 0.8251 -0.2967
H 1.0303 -0.8217 0.3858
H -0.1687 2.4758 1.0747
H -2.0723 -0.4300 0.3706
H -3.4391 0.0347 1.3387
H 2.6197 -2.4629 -2.6326
S 0.8044 -1.0888 -2.0170
O -2.3281 2.0531 2.3006
C -1.8306 1.2676 1.5187
C 2.4198 -1.8458 -1.7607
H 3.1938 -1.0888 -1.6700
C 0.6034 -0.3031 -0.4675
C -0.3871 1.4100 1.0484
H 2.4060 -2.4780 -0.8758
H -0.4971 1.3351 -1.1644